Calculated conformers (gas phase, atoms numbered as in the SMILES, hydrogens last, ±0.1 kcal/mol)

CC(=O)Oc1c[nH]c2cc(O)ccc12

conformer: shape | ΔE (kcal/mol)
1: C1-C2-O4-C5 -180°; C2-O4-C5-C6 2°; C9-C10-O11-H21 -179° | 0.00
2: C1-C2-O4-C5 -180°; C2-O4-C5-C6 2°; C9-C10-O11-H21 0° | 0.26
3: C1-C2-O4-C5 179°; C2-O4-C5-C6 -122°; C9-C10-O11-H21 179° | 1.60
4: C1-C2-O4-C5 -180°; C2-O4-C5-C6 121°; C9-C10-O11-H21 -1° | 1.95

CC(=O)Oc1c[nH]c2cc([N+](=O)[O-])ccc12

1: C1-C2-O4-C5 -179°; C2-O4-C5-C6 2°; C9-C10-N11-O12 -180° | 0.00
2: C1-C2-O4-C5 178°; C2-O4-C5-C6 -3°; C9-C10-N11-O12 178° | 0.04
3: C1-C2-O4-C5 -179°; C2-O4-C5-C6 121°; C9-C10-N11-O12 -179° | 1.60
4: C1-C2-O4-C5 -5°; C2-O4-C5-C6 103°; C9-C10-N11-O12 -1° | 5.43

CC(=O)Oc1ccc2c(C#N)c[nH]c2c1

1: C1-C2-O4-C5 -179°; C2-O4-C5-C6 129° | 0.00
2: C1-C2-O4-C5 -1°; C2-O4-C5-C6 91° | 4.14